Conformers (calculated, isolated molecules, atoms numbered as in the SMILES, hydrogens last, ±0.004 eV)

O=[N+]([O-])[C@@H](O)Cc1csnn1

| conformer | shape | relative energy (eV) |
| --- | --- | --- |
| 1 | O1-N2-C4-O5 163°; N2-C4-O5-H13 80°; N2-C4-C6-C7 -60°; C4-C6-C7-C8 119°; hydrogen bond O5-H···N11 2.04 Å | 0.000 |
| 2 | O1-N2-C4-O5 145°; N2-C4-O5-H13 48°; N2-C4-C6-C7 62°; C4-C6-C7-C8 -105° | 0.110 |
| 3 | O1-N2-C4-O5 21°; N2-C4-O5-H13 -39°; N2-C4-C6-C7 175°; C4-C6-C7-C8 107° | 0.116 |
| 4 | O1-N2-C4-O5 -19°; N2-C4-O5-H13 25°; N2-C4-C6-C7 -62°; C4-C6-C7-C8 -80°; hydrogen bond O5-H···O1 1.99 Å | 0.119 |
| 5 | O1-N2-C4-O5 43°; N2-C4-O5-H13 -51°; N2-C4-C6-C7 78°; C4-C6-C7-C8 -116° | 0.132 |

CCOC(=O)[C@@]1([C@@H](N)C(C)(C)C)[C@@H](C)C[C@@H](Br)[C@H](C)[C@@H]1CO

| conformer | shape | relative energy (eV) |
| --- | --- | --- |
| 1 | C1-C2-O3-C4 -86°; C2-O3-C4-O5 10°; O3-C4-C6-C7 -78°; C4-C6-C7-N8 178°; C6-C7-N8-H29 85°; C4 on C6 axial; C7 on C6 equatorial; C14 on C13 equatorial; Br17 on C16 equatorial; C19 on C18 equatorial; C21 on C20 axial; hydrogen bond N8-H···O22 2.05 Å | 0.000 |
| 2 | C1-C2-O3-C4 179°; C2-O3-C4-O5 -3°; O3-C4-C6-C7 99°; C4-C6-C7-N8 176°; C6-C7-N8-H29 -52°; C4 on C6 axial; C7 on C6 equatorial; C14 on C13 equatorial; Br17 on C16 equatorial; C19 on C18 equatorial; C21 on C20 axial; hydrogen bond N8-H···O22 2.04 Å | 0.057 |
| 3 | C1-C2-O3-C4 -178°; C2-O3-C4-O5 0°; O3-C4-C6-C7 -57°; C4-C6-C7-N8 158°; C6-C7-N8-H29 -62°; C4 on C6 axial; C7 on C6 equatorial; C14 on C13 equatorial; Br17 on C16 equatorial; C19 on C18 equatorial; C21 on C20 axial | 0.072 |
| 4 | C1-C2-O3-C4 -178°; C2-O3-C4-O5 1°; O3-C4-C6-C7 51°; C4-C6-C7-N8 -70°; C6-C7-N8-H29 179°; C4 on C6 axial; C7 on C6 equatorial; C14 on C13 equatorial; Br17 on C16 equatorial; C19 on C18 equatorial; C21 on C20 axial; hydrogen bond O22-H···N8 1.84 Å | 0.076 |
| 5 | C1-C2-O3-C4 178°; C2-O3-C4-O5 -5°; O3-C4-C6-C7 62°; C4-C6-C7-N8 -80°; C6-C7-N8-H29 -158°; C4 on C6 equatorial; C7 on C6 axial; C14 on C13 axial; Br17 on C16 axial; C19 on C18 axial; C21 on C20 equatorial; hydrogen bond O22-H···N8 1.78 Å | 0.300 |

CCOC(=O)[C@@]1([C@@H](N)C(C)(C)C)[C@H](CO)[C@H](C)[C@H](Br)C[C@@H]1C

| conformer | shape | relative energy (eV) |
| --- | --- | --- |
| 1 | C1-C2-O3-C4 -179°; C2-O3-C4-O5 -1°; O3-C4-C6-C7 73°; C4-C6-C7-N8 -76°; C6-C7-N8-H29 -68°; C4 on C6 axial; C7 on C6 equatorial; C14 on C13 axial; C17 on C16 equatorial; Br19 on C18 axial; C22 on C21 axial | 0.000 |
| 2 | C1-C2-O3-C4 178°; C2-O3-C4-O5 0°; O3-C4-C6-C7 71°; C4-C6-C7-N8 -80°; C6-C7-N8-H29 66°; C4 on C6 axial; C7 on C6 equatorial; C14 on C13 axial; C17 on C16 equatorial; Br19 on C18 axial; C22 on C21 axial | 0.011 |
| 3 | C1-C2-O3-C4 -178°; C2-O3-C4-O5 1°; O3-C4-C6-C7 -102°; C4-C6-C7-N8 -72°; C6-C7-N8-H29 60°; C4 on C6 axial; C7 on C6 equatorial; C14 on C13 axial; C17 on C16 equatorial; Br19 on C18 axial; C22 on C21 axial; hydrogen bond N8-H···O5 2.26 Å | 0.028 |
| 4 | C1-C2-O3-C4 86°; C2-O3-C4-O5 -8°; O3-C4-C6-C7 75°; C4-C6-C7-N8 -78°; C6-C7-N8-H29 64°; C4 on C6 axial; C7 on C6 equatorial; C14 on C13 axial; C17 on C16 equatorial; Br19 on C18 axial; C22 on C21 axial | 0.061 |
| 5 | C1-C2-O3-C4 -177°; C2-O3-C4-O5 2°; O3-C4-C6-C7 -103°; C4-C6-C7-N8 -71°; C6-C7-N8-H29 58°; C4 on C6 axial; C7 on C6 equatorial; C14 on C13 axial; C17 on C16 equatorial; Br19 on C18 axial; C22 on C21 axial; hydrogen bond N8-H···O5 2.22 Å | 0.066 |

CCOC(=O)[C@@]1([C@H](N)C(C)(C)C)[C@@H](C)C[C@H](Br)[C@H](C)[C@@H]1CO

| conformer | shape | relative energy (eV) |
| --- | --- | --- |
| 1 | C1-C2-O3-C4 -179°; C2-O3-C4-O5 -3°; O3-C4-C6-C7 -50°; C4-C6-C7-N8 75°; C6-C7-N8-H29 -74°; C4 on C6 equatorial; C7 on C6 axial; C14 on C13 axial; Br17 on C16 equatorial; C19 on C18 axial; C21 on C20 equatorial; hydrogen bond O22-H···O5 2.18 Å | 0.000 |
| 2 | C1-C2-O3-C4 178°; C2-O3-C4-O5 -1°; O3-C4-C6-C7 137°; C4-C6-C7-N8 71°; C6-C7-N8-H29 173°; C4 on C6 equatorial; C7 on C6 axial; C14 on C13 axial; Br17 on C16 equatorial; C19 on C18 axial; C21 on C20 equatorial; hydrogen bond N8-H···O5 2.16 Å | 0.123 |
| 3 | C1-C2-O3-C4 83°; C2-O3-C4-O5 -2°; O3-C4-C6-C7 133°; C4-C6-C7-N8 98°; C6-C7-N8-H29 -64°; C4 on C6 equatorial; C7 on C6 axial; C14 on C13 axial; Br17 on C16 equatorial; C19 on C18 axial; C21 on C20 equatorial | 0.135 |
| 4 | C1-C2-O3-C4 -82°; C2-O3-C4-O5 1°; O3-C4-C6-C7 30°; C4-C6-C7-N8 -167°; C6-C7-N8-H29 -48° | 0.221 |
| 5 | C1-C2-O3-C4 -173°; C2-O3-C4-O5 -5°; O3-C4-C6-C7 2°; C4-C6-C7-N8 -156°; C6-C7-N8-H29 173° | 0.265 |

COC(=O)C(C[C@@H]1CO1)(OC)OC

| conformer | shape | relative energy (eV) |
| --- | --- | --- |
| 1 | C1-O2-C3-O4 6°; O2-C3-C5-C6 96°; C3-C5-C6-C7 -63°; C5-C6-C7-C8 150°; C3-C5-O10-C11 60° | 0.000 |
| 2 | C1-O2-C3-O4 1°; O2-C3-C5-C6 -67°; C3-C5-C6-C7 -52°; C5-C6-C7-C8 -91°; C3-C5-O10-C11 -66° | 0.036 |
| 3 | C1-O2-C3-O4 -1°; O2-C3-C5-C6 -99°; C3-C5-C6-C7 55°; C5-C6-C7-C8 -97°; C3-C5-O10-C11 67° | 0.049 |
| 4 | C1-O2-C3-O4 -1°; O2-C3-C5-C6 71°; C3-C5-C6-C7 163°; C5-C6-C7-C8 166°; C3-C5-O10-C11 67° | 0.072 |
| 5 | C1-O2-C3-O4 6°; O2-C3-C5-C6 86°; C3-C5-C6-C7 -59°; C5-C6-C7-C8 154°; C3-C5-O10-C11 -78° | 0.086 |

O=C(/C=C/c1ccc(Cl)cc1)OCCO

| conformer | shape | relative energy (eV) |
| --- | --- | --- |
| 1 | O1-C2-C3-C4 0°; C3-C4-C5-C6 2°; O1-C2-O12-C13 -4°; C2-O12-C13-C14 72°; O12-C13-C14-O15 -94°; hydrogen bond O15-H···O1 1.91 Å | 0.000 |
| 2 | O1-C2-C3-C4 1°; C3-C4-C5-C6 -174°; O1-C2-O12-C13 -1°; C2-O12-C13-C14 179°; O12-C13-C14-O15 63° | 0.021 |
| 3 | O1-C2-C3-C4 -1°; C3-C4-C5-C6 -2°; O1-C2-O12-C13 1°; C2-O12-C13-C14 87°; O12-C13-C14-O15 63° | 0.032 |
| 4 | O1-C2-C3-C4 178°; C3-C4-C5-C6 -1°; O1-C2-O12-C13 -6°; C2-O12-C13-C14 73°; O12-C13-C14-O15 -94°; hydrogen bond O15-H···O1 1.91 Å | 0.033 |
| 5 | O1-C2-C3-C4 179°; C3-C4-C5-C6 3°; O1-C2-O12-C13 4°; C2-O12-C13-C14 -88°; O12-C13-C14-O15 69°; hydrogen bond O15-H···O1 1.97 Å | 0.050 |